Enthalpies of isomers, computed (isolated molecules, 298.15 K)

C9H14O2 (±0.9 kJ/mol):

{"isomer": "C=C[C@@H](O/C=C/OC)C1CC1", "delta_h_relative_to_the_lowest_isomer_listed_kj_per_mol": 0.0}
{"isomer": "C=C[C@@H](O/C=C\\OC)C1CC1", "delta_h_relative_to_the_lowest_isomer_listed_kj_per_mol": 0.6}

C9H18OSi (±0.9 kJ/mol):

{"isomer": "CC(=O)[C@@H]1CC[C@H]1[Si](C)(C)C", "delta_h_relative_to_the_lowest_isomer_listed_kj_per_mol": 0.0}
{"isomer": "CC(=O)[C@@H]1CC[C@@H]1[Si](C)(C)C", "delta_h_relative_to_the_lowest_isomer_listed_kj_per_mol": 1.3}

C10H13NOS (±2 kJ/mol):

{"isomer": "CSCC(=O)Cc1ccc(N)cc1", "delta_h_relative_to_the_lowest_isomer_listed_kj_per_mol": 0.0}
{"isomer": "C=C(C)CNC(=O)Cc1cccs1", "delta_h_relative_to_the_lowest_isomer_listed_kj_per_mol": 26.2}
{"isomer": "O=C(c1cccs1)[C@@H]1CCCNC1", "delta_h_relative_to_the_lowest_isomer_listed_kj_per_mol": 31.7}
{"isomer": "C=COCCc1[nH]cc(S)c1C=C", "delta_h_relative_to_the_lowest_isomer_listed_kj_per_mol": 158.3}